## Computed heats of reaction (isolated molecules, 298.15 K, ±0.9 kcal/mol)

reaction	type	ΔH (kcal/mol)	ΔG (kcal/mol)
CC(C)(C)C1CCN(Cc2ccccc2)C1 + ClCl (chlorine) → CC(C)(C)C1CCN(Cc2ccccc2)C1Cl + Cl (hydrogen chloride)	chlorination of a saturated carbon	-37.4	-36.9
CC(C)(C)C1CCN(Cc2ccccc2)C1 + ClCl (chlorine) → CC(C)(C)C1CCN(Cc2ccccc2Cl)C1 + Cl (hydrogen chloride)	chlorination of the aromatic ring	-28.8	-28.0
NCC1CCCCS1 + OO (hydrogen peroxide) → NCC1CCCCS1=O + O (water)	oxidation of the sulfur atom with hydrogen peroxide	-53.0	-51.5
NCC1CCCCS1 + ClCl (chlorine) → NCC1CC(Cl)CCS1 + Cl (hydrogen chloride)	chlorination of a saturated carbon	-31.8	-31.1
COC(=O)C(C)(C)CCc1ccccc1 + ClCl (chlorine) → COC(=O)C(C)(C)CCc1cccc(Cl)c1 + Cl (hydrogen chloride)	chlorination of the aromatic ring	-29.6	-28.9
COC(=O)C(C)(C)CCc1ccccc1 + C (methane) → CCCc1ccccc1 + COC(=O)C(C)C	exchange of groups with methane	5.2	0.8